## Conformers, computed (isolated molecules, atoms numbered as in the SMILES, hydrogens last, ±0.004 eV)

### CC(=O)Cn1nnnc1/C=N\O

conformer: shape, relative energy (eV)
- 1: C1-C2-C4-N5 -21°; C2-C4-N5-N6 85°; N8-C9-C10-N11 -138°; C10-N11-O12-H19 -179°, 0.000
- 2: C1-C2-C4-N5 175°; C2-C4-N5-N6 126°; N8-C9-C10-N11 147°; C10-N11-O12-H19 -174°, 0.028
- 3: C1-C2-C4-N5 -170°; C2-C4-N5-N6 111°; N8-C9-C10-N11 132°; C10-N11-O12-H19 -174°, 0.030

### CC(=O)N(B(O)O)[C@@]1(P(C)C)NCC[C@@]2(S(C)(=O)=O)CNCN[C@@H]21

- 1: C1-C2-N4-B5 17°; C2-N4-B5-O6 -157°; N4-B5-O6-H28 -16°; N4-B5-O7-H29 179°; C2-N4-C8-P9 76°; hydrogen bond O6-H···N12 1.74 Å; hydrogen bond N12-H···O19 1.83 Å; hydrogen bond N23-H···O3 1.87 Å, 0.000
- 2: C1-C2-N4-B5 49°; C2-N4-B5-O6 -7°; N4-B5-O6-H28 3°; N4-B5-O7-H29 3°; C2-N4-C8-P9 -97°; hydrogen bond O7-H···N23 1.65 Å; hydrogen bond N12-H···O3 1.95 Å, 0.255

### CC(=O)N(B(O)O)[C@@]1(P(C)C)NCC[C@@]2(S(C)(=O)=O)CNCN[C@H]21

- 1: C1-C2-N4-B5 39°; C2-N4-B5-O6 -146°; N4-B5-O6-H28 12°; N4-B5-O7-H29 -174°; C2-N4-C8-P9 -97°; hydrogen bond O6-H···N23 1.63 Å; hydrogen bond N12-H···O3 1.79 Å; hydrogen bond N23-H···O18 2.09 Å, 0.000
- 2: C1-C2-N4-B5 39°; C2-N4-B5-O6 -143°; N4-B5-O6-H28 12°; N4-B5-O7-H29 6°; C2-N4-C8-P9 -101°; hydrogen bond O6-H···N23 1.65 Å; hydrogen bond N12-H···O3 1.81 Å; hydrogen bond N23-H···O18 2.10 Å, 0.179
- 3: C1-C2-N4-B5 143°; C2-N4-B5-O6 -157°; N4-B5-O6-H28 179°; N4-B5-O7-H29 -1°; C2-N4-C8-P9 81°; hydrogen bond O7-H···O3 1.69 Å; hydrogen bond N12-H···O6 1.88 Å; hydrogen bond N23-H···O19 2.12 Å, 0.263

### CC(=O)N(B(O)O)[C@@]1(P(C)C)NCC[C@]2(S(C)(=O)=O)CNCN[C@@H]21

- 1: C1-C2-N4-B5 2°; C2-N4-B5-O6 -96°; N4-B5-O6-H28 176°; N4-B5-O7-H29 5°; C2-N4-C8-P9 82°; hydrogen bond O7-H···O19 1.81 Å, 0.000
- 2: C1-C2-N4-B5 -33°; C2-N4-B5-O6 71°; N4-B5-O6-H28 -174°; N4-B5-O7-H29 13°; C2-N4-C8-P9 74°; N4 on C8 axial; P9 on C8 equatorial; S16 on C15 axial; C20 on C15 equatorial; N23 on C24 axial; C14 on C15 axial; S16 on C15 equatorial; C8 on C24 equatorial, 0.088
- 3: C1-C2-N4-B5 46°; C2-N4-B5-O6 178°; N4-B5-O6-H28 1°; N4-B5-O7-H29 178°; C2-N4-C8-P9 -109°; hydrogen bond O6-H···N23 1.76 Å; hydrogen bond N12-H···O3 1.95 Å, 0.242
- 4: C1-C2-N4-B5 147°; C2-N4-B5-O6 -158°; N4-B5-O6-H28 178°; N4-B5-O7-H29 0°; C2-N4-C8-P9 77°; hydrogen bond O7-H···O3 1.71 Å; hydrogen bond N12-H···O6 2.01 Å; hydrogen bond N23-H···O19 2.14 Å, 0.473
- 5: C1-C2-N4-B5 68°; C2-N4-B5-O6 -158°; N4-B5-O6-H28 -175°; N4-B5-O7-H29 18°; C2-N4-C8-P9 107°, 0.742

### CC(=O)N(B(O)O)[C@@H]1C[C@@H]2CCO[C@@]21N

- 1: C1-C2-N4-B5 29°; C2-N4-B5-O6 150°; N4-B5-O6-H19 -3°; N4-B5-O7-H20 177°; C2-N4-C8-C9 159°; hydrogen bond N15-H···O3 2.14 Å, 0.000
- 2: C1-C2-N4-B5 -11°; C2-N4-B5-O6 48°; N4-B5-O6-H19 -171°; N4-B5-O7-H20 -166°; C2-N4-C8-C9 -57°, 0.065
- 3: C1-C2-N4-B5 34°; C2-N4-B5-O6 153°; N4-B5-O6-H19 177°; N4-B5-O7-H20 174°; C2-N4-C8-C9 156°; hydrogen bond N15-H···O3 2.13 Å, 0.127
- 4: C1-C2-N4-B5 28°; C2-N4-B5-O6 157°; N4-B5-O6-H19 177°; N4-B5-O7-H20 175°; C2-N4-C8-C9 151°; hydrogen bond N15-H···O3 2.11 Å, 0.211

### CC(=O)N(B(O)O)[C@@H]1C[C@H]2CCO[C@@]21N

- 1: C1-C2-N4-B5 -23°; C2-N4-B5-O6 -179°; N4-B5-O6-H19 -3°; N4-B5-O7-H20 179°; C2-N4-C8-C9 -68°; hydrogen bond O6-H···O13 1.64 Å, 0.000
- 2: C1-C2-N4-B5 -22°; C2-N4-B5-O6 50°; N4-B5-O6-H19 -172°; N4-B5-O7-H20 -157°; C2-N4-C8-C9 -58°, 0.205
- 3: C1-C2-N4-B5 -37°; C2-N4-B5-O6 -8°; N4-B5-O6-H19 -8°; N4-B5-O7-H20 -3°; C2-N4-C8-C9 -61°; hydrogen bond O7-H···O13 1.67 Å, 0.224
- 4: C1-C2-N4-B5 31°; C2-N4-B5-O6 -28°; N4-B5-O6-H19 174°; N4-B5-O7-H20 177°; C2-N4-C8-C9 158°, 0.290